Geometry, calculated (isolated molecules, Å, at the energy minimum)

**CN[C@]12CSCC[C@H]1CCC[C@H]1C[C@H](C(C)=O)N[C@H]12, C15H26N2OS**

45
CN[C@]12CSCC[C@H]1CCC[C@H]1C[C@H](C(C)=O)N[C@H]12
C 0.858 2.760 1.332
N 1.510 1.473 1.160
C 0.999 0.579 0.112
C 1.850 -0.692 0.174
S 3.629 -0.417 -0.004
C 3.641 0.644 -1.470
C 2.624 1.779 -1.405
C 1.174 1.291 -1.248
C 0.785 0.504 -2.504
C -0.652 0.015 -2.631
C -0.946 -1.193 -1.750
C -1.293 -0.834 -0.315
C -1.273 -2.020 0.645
C -1.414 -1.326 1.997
C -2.869 -1.002 2.321
C -3.822 -2.162 2.453
O -3.235 0.143 2.475
N -0.590 -0.138 1.859
C -0.493 0.262 0.433
H 1.057 3.408 0.479
H 1.291 3.240 2.208
H -0.231 2.725 1.475
H 1.462 0.959 2.030
H 1.730 -1.154 1.155
H 1.517 -1.409 -0.574
H 4.651 1.049 -1.510
H 3.501 0.037 -2.364
H 2.696 2.356 -2.332
H 2.884 2.434 -0.577
H 0.529 2.176 -1.226
H 1.002 1.163 -3.350
H 1.442 -0.360 -2.627
H -0.820 -0.260 -3.674
H -1.355 0.823 -2.408
H -0.090 -1.873 -1.782
H -1.789 -1.754 -2.158
H -2.322 -0.457 -0.330
H -2.061 -2.745 0.443
H -0.315 -2.538 0.595
H -1.050 -1.961 2.812
H -4.661 -1.875 3.079
H -3.326 -3.043 2.858
H -4.200 -2.422 1.464
H -1.002 0.611 2.402
H -1.022 1.206 0.280

Rotational constants (GHz): 0.616, 0.236, 0.219

**CN[C@]12CSCC[C@H]1CCC[C@@H]1C[C@@H](C(C)=O)N[C@H]12, C15H26N2OS**

45
CN[C@]12CSCC[C@H]1CCC[C@@H]1C[C@@H](C(C)=O)N[C@H]12
C -2.260 -2.084 -0.974
N -0.812 -1.969 -0.957
C -0.216 -1.051 0.020
C 1.303 -1.216 -0.124
S 1.873 -2.906 0.178
C 1.204 -3.080 1.848
C -0.289 -2.786 1.889
C -0.651 -1.353 1.479
C -0.157 -0.347 2.532
C -0.898 0.991 2.524
C -0.328 2.052 1.582
C 0.114 1.554 0.204
C -0.037 2.623 -0.878
C -0.003 1.821 -2.186
C 1.412 1.681 -2.732
C 2.009 2.917 -3.357
O 2.010 0.627 -2.720
N -0.652 0.575 -1.839
C -0.679 0.377 -0.383
H -2.708 -2.406 -0.026
H -2.535 -2.811 -1.736
H -2.702 -1.129 -1.257
H -0.377 -2.877 -0.858
H 1.838 -0.568 0.566
H 1.614 -0.963 -1.136
H 1.404 -4.108 2.146
H 1.755 -2.424 2.524
H -0.805 -3.499 1.244
H -0.656 -2.954 2.905
H -1.744 -1.290 1.500
H 0.919 -0.176 2.449
H -0.308 -0.814 3.509
H -1.945 0.803 2.275
H -0.901 1.407 3.533
H 0.527 2.534 2.062
H -1.082 2.833 1.453
H 1.168 1.273 0.241
H -1.014 3.101 -0.783
H 0.724 3.401 -0.819
H -0.566 2.356 -2.961
H 1.786 3.812 -2.778
H 3.082 2.793 -3.467
H 1.564 3.051 -4.344
H -0.263 -0.235 -2.304
H -1.720 0.466 -0.043

Rotational constants (GHz): 0.506, 0.281, 0.239

**CN[C@]12CSCC[C@@H]1CCC[C@H]1C[C@H](C(C)=O)N[C@H]12, C15H26N2OS**

45
CN[C@]12CSCC[C@@H]1CCC[C@H]1C[C@H](C(C)=O)N[C@H]12
C 3.269 0.538 0.113
N 2.025 1.271 0.297
C 0.845 0.810 -0.450
C 1.242 0.453 -1.892
S 2.038 1.760 -2.839
C 0.680 2.933 -2.695
C 0.322 3.192 -1.244
C -0.187 1.968 -0.472
C -0.593 2.429 0.938
C -1.844 1.763 1.502
C -1.909 0.262 1.250
C -0.585 -0.483 1.437
C -0.860 -1.986 1.554
C -1.137 -2.378 0.085
C -0.611 -3.766 -0.226
C -1.259 -4.906 0.513
O 0.291 -3.938 -1.017
N -0.506 -1.338 -0.728
C 0.307 -0.506 0.180
H 3.183 -0.553 0.196
H 3.697 0.775 -0.859
H 3.973 0.874 0.872
H 1.801 1.287 1.282
H 1.929 -0.395 -1.902
H 0.341 0.151 -2.424
H 1.011 3.849 -3.182
H -0.180 2.548 -3.249
H 1.193 3.594 -0.725
H -0.466 3.950 -1.212
H -1.076 1.587 -0.991
H -0.756 3.508 0.921
H 0.238 2.286 1.629
H -1.892 1.960 2.575
H -2.731 2.226 1.064
H -2.654 -0.172 1.921
H -2.260 0.072 0.235
H -0.049 -0.112 2.314
H -1.691 -2.222 2.216
H 0.030 -2.502 1.920
H -2.218 -2.398 -0.094
H -0.968 -4.865 1.564
H -0.939 -5.853 0.089
H -2.344 -4.821 0.475
H 0.084 -1.799 -1.411
H 1.216 -1.055 0.470

Rotational constants (GHz): 0.536, 0.250, 0.205

**Cc1c[nH]cc1CC(=O)C1CCCCCC1, C14H21NO**

37
Cc1c[nH]cc1CC(=O)C1CCCCCC1
C -1.701 1.644 2.943
C -0.756 0.519 3.222
C 0.201 0.477 4.207
N 0.852 -0.726 4.126
C 0.324 -1.463 3.103
C -0.679 -0.724 2.520
C -1.514 -1.126 1.343
C -1.208 -0.233 0.153
O -2.030 0.551 -0.273
C 0.164 -0.386 -0.481
C 0.730 0.984 -0.860
C 1.840 0.976 -1.912
C 1.310 1.024 -3.345
C 0.638 -0.250 -3.844
C -0.487 -0.791 -2.963
C 0.024 -1.383 -1.648
H -1.613 2.415 3.706
H -1.508 2.101 1.973
H -2.734 1.298 2.929
H 0.463 1.206 4.954
H 1.586 -1.028 4.736
H 0.690 -2.448 2.873
H -1.291 -2.162 1.078
H -2.579 -1.041 1.558
H 0.816 -0.848 0.264
H -0.091 1.608 -1.219
H 1.092 1.452 0.058
H 2.496 0.110 -1.779
H 2.466 1.857 -1.757
H 2.131 1.267 -4.023
H 0.597 1.852 -3.412
H 0.249 -0.063 -4.847
H 1.394 -1.035 -3.949
H -1.003 -1.576 -3.518
H -1.229 -0.015 -2.762
H -0.636 -2.194 -1.327
H 0.997 -1.848 -1.827

Rotational constants (GHz): 1.052, 0.280, 0.273

**N#C[C@](O)(CC=O)c1ccco1, C8H7NO3**

19
N#C[C@](O)(CC=O)c1ccco1
N 0.776 -2.845 0.865
C 0.678 -1.805 0.370
C 0.570 -0.447 -0.233
O 0.960 -0.469 -1.581
C 1.425 0.523 0.593
C 2.897 0.217 0.534
O 3.393 -0.552 -0.258
C -0.864 -0.020 -0.217
C -1.746 0.247 -1.207
C -2.967 0.608 -0.548
C -2.721 0.528 0.781
O -1.432 0.145 1.006
H 1.891 -0.728 -1.585
H 1.097 0.534 1.634
H 1.277 1.532 0.198
H 3.530 0.757 1.255
H -1.545 0.189 -2.260
H -3.899 0.887 -1.006
H -3.317 0.698 1.657

Rotational constants (GHz): 1.921, 0.636, 0.606